Calculated geometry (isolated molecules, Å, at the energy minimum)

20
C9H9NO
C -0.356 -0.196 -1.568
N -2.557 0.729 -1.937
C -0.657 1.111 3.675
H 1.425 -0.424 1.330
H -0.720 1.364 4.704
C -1.482 0.462 -1.090
H -3.134 1.499 -1.644
C -0.511 0.475 1.118
H 3.533 -2.031 -1.071
H 2.480 -2.202 0.350
C 0.691 -0.518 -0.706
H -2.434 1.301 0.655
O 1.740 -1.159 -1.284
C 0.629 -0.188 0.643
C 2.813 -1.524 -0.438
C -0.592 0.820 2.505
H 3.278 -0.646 0.012
C -1.560 0.799 0.265
H -0.275 -0.476 -2.609
H -2.312 0.802 -2.910
SMILES: C#Cc1cc(N)cc(OC)c1

19
C6H9N3S
C -0.686 0.030 -1.571
S 1.758 0.103 3.174
C 0.787 0.383 -1.442
H 0.885 1.443 -1.177
H 1.266 0.244 -2.410
N 2.366 -0.061 1.667
H -1.307 -1.531 0.591
H -2.592 0.238 -0.628
H 2.513 -0.466 -0.702
C -1.260 -0.475 0.875
N 0.172 -0.024 2.816
H -1.073 0.571 -2.436
C 1.341 -0.235 0.855
H -1.420 1.434 -0.111
H -2.022 -0.310 1.634
H -0.773 -1.036 -1.792
C -1.544 0.377 -0.359
C 0.066 -0.222 1.516
N 1.523 -0.464 -0.500
SMILES: C1CCc2nsnc2NC1

24
C8H13NO2
H 3.176 1.348 -3.122
H -2.663 -2.224 1.101
H -0.963 -0.646 3.755
H 2.991 2.752 -2.082
C 2.445 2.033 -2.693
H -0.899 -2.332 -1.080
O -1.482 -2.755 -0.443
H -1.994 0.883 3.858
H 3.066 0.340 -0.684
N -0.154 -0.272 0.005
C 1.461 1.280 -1.834
C 1.997 0.430 -0.798
C -0.989 -0.880 1.025
H -2.708 -1.089 -0.254
C 1.188 -0.265 0.054
H -0.547 0.367 -0.683
O 0.245 1.410 -2.023
C -1.520 0.130 3.247
C -2.054 -1.735 0.344
C -1.612 0.152 1.919
H -0.352 -1.540 1.617
H 1.624 -0.882 0.831
H -2.169 0.941 1.424
H 1.916 2.555 -3.483
SMILES: C=C[C@@H](CO)N/C=C\C(C)=O